Bonds broken and formed, computed (gas phase, 298.15 K, bond dissociation enthalpies in kcal/mol, machine-learned potential, ±0.5 kcal/mol):

CSSCCN + hydrogen peroxide, OO → hydroxylamine, NO + CSSCCO; broken N-C in CSSCCN 85.4, O-O in hydrogen peroxide, OO 50.1; formed N-O in hydroxylamine, NO 63.6, C-O in CSSCCO 94.4; ΔH 135.5 - 158.0 = -22.5 kcal/mol